Enthalpies of homolysis, calculated (isolated molecules, 298.15 K, from a machine-learned potential, ±0.6 kcal/mol)

O=C(O)Cc1cccnc1C1CCC1

{"bond": "C-H", "radicals_formed": "O=C(O)Cc1c[c]cnc1C1CCC1 + [H] (hydrogen atom)", "enthalpy_of_homolysis_kcal_per_mol": 113.5}
{"bond": "C-H", "radicals_formed": "O=C(O)Cc1[c]ccnc1C1CCC1 + [H] (hydrogen atom)", "enthalpy_of_homolysis_kcal_per_mol": 111.9}
{"bond": "O-H", "radicals_formed": "[O]C(=O)Cc1cccnc1C1CCC1 + [H] (hydrogen atom)", "enthalpy_of_homolysis_kcal_per_mol": 109.1}
{"bond": "C-O", "radicals_formed": "O=[C]Cc1cccnc1C1CCC1 + [OH] (hydroxyl radical)", "enthalpy_of_homolysis_kcal_per_mol": 109.0}
{"bond": "C-H", "radicals_formed": "O=C(O)Cc1cc[c]nc1C1CCC1 + [H] (hydrogen atom)", "enthalpy_of_homolysis_kcal_per_mol": 107.0}
{"bond": "C-H", "radicals_formed": "O=C(O)Cc1cccnc1C1[CH]CC1 + [H] (hydrogen atom)", "enthalpy_of_homolysis_kcal_per_mol": 101.0}
{"bond": "C-H", "radicals_formed": "O=C(O)Cc1cccnc1C1C[CH]C1 + [H] (hydrogen atom)", "enthalpy_of_homolysis_kcal_per_mol": 100.3}
{"bond": "C-C", "radicals_formed": "O=C(O)Cc1[c]nccc1 + [CH]1CCC1", "enthalpy_of_homolysis_kcal_per_mol": 100.0}
{"bond": "C-C", "radicals_formed": "[CH2]C(=O)O + [c]1cccnc1C1CCC1", "enthalpy_of_homolysis_kcal_per_mol": 97.4}
{"bond": "C-H", "radicals_formed": "O=C(O)Cc1cccnc1[C]1CCC1 + [H] (hydrogen atom)", "enthalpy_of_homolysis_kcal_per_mol": 87.8}
{"bond": "C-H", "radicals_formed": "O=C(O)[CH]c1cccnc1C1CCC1 + [H] (hydrogen atom)", "enthalpy_of_homolysis_kcal_per_mol": 84.4}
{"bond": "C-C", "radicals_formed": "O=[C]O + [CH2]c1cccnc1C1CCC1", "enthalpy_of_homolysis_kcal_per_mol": 80.4}

O=C(O)Cc1cccnc1CC(=O)O

{"bond": "C-H", "radicals_formed": "O=C(O)Cc1c[c]cnc1CC(=O)O + [H] (hydrogen atom)", "enthalpy_of_homolysis_kcal_per_mol": 114.3}
{"bond": "C-H", "radicals_formed": "O=C(O)Cc1[c]ccnc1CC(=O)O + [H] (hydrogen atom)", "enthalpy_of_homolysis_kcal_per_mol": 112.4}
{"bond": "O-H", "radicals_formed": "[O]C(=O)Cc1ncccc1CC(=O)O + [H] (hydrogen atom)", "enthalpy_of_homolysis_kcal_per_mol": 110.4}
{"bond": "O-H", "radicals_formed": "[O]C(=O)Cc1cccnc1CC(=O)O + [H] (hydrogen atom)", "enthalpy_of_homolysis_kcal_per_mol": 110.2}
{"bond": "C-O", "radicals_formed": "O=[C]Cc1ncccc1CC(=O)O + [OH] (hydroxyl radical)", "enthalpy_of_homolysis_kcal_per_mol": 109.8}
{"bond": "C-O", "radicals_formed": "O=[C]Cc1cccnc1CC(=O)O + [OH] (hydroxyl radical)", "enthalpy_of_homolysis_kcal_per_mol": 109.7}
{"bond": "C-H", "radicals_formed": "O=C(O)Cc1cc[c]nc1CC(=O)O + [H] (hydrogen atom)", "enthalpy_of_homolysis_kcal_per_mol": 108.5}
{"bond": "C-C", "radicals_formed": "[CH2]C(=O)O + O=C(O)Cc1[c]cccn1", "enthalpy_of_homolysis_kcal_per_mol": 99.3}
{"bond": "C-C", "radicals_formed": "O=C(O)Cc1[c]nccc1 + [CH2]C(=O)O", "enthalpy_of_homolysis_kcal_per_mol": 95.8}
{"bond": "C-H", "radicals_formed": "O=C(O)[CH]c1cccnc1CC(=O)O + [H] (hydrogen atom)", "enthalpy_of_homolysis_kcal_per_mol": 87.1}
{"bond": "C-H", "radicals_formed": "O=C(O)[CH]c1ncccc1CC(=O)O + [H] (hydrogen atom)", "enthalpy_of_homolysis_kcal_per_mol": 86.3}
{"bond": "C-C", "radicals_formed": "[CH2]c1ncccc1CC(=O)O + O=[C]O", "enthalpy_of_homolysis_kcal_per_mol": 82.6}
{"bond": "C-C", "radicals_formed": "O=[C]O + [CH2]c1cccnc1CC(=O)O", "enthalpy_of_homolysis_kcal_per_mol": 80.5}